Computed isomers (isolated molecules, 298.15 K)

C5H8O3 (±0.8 kJ/mol):

| isomer | relative enthalpy (kJ/mol) |
| --- | --- |
| C[C@H]1C[C@H](O)C(=O)O1 | 3.9 |
| C[C@H]1C[C@@H](O)C(=O)O1 | 0.0 |

C8H8O (±1.7 kJ/mol):

| isomer | relative enthalpy (kJ/mol) |
| --- | --- |
| C#CC[C@H]1C=C1C(C)=O | 423.8 |
| Cc1ccc(C=O)cc1 | 12.5 |
| CC(=O)c1ccccc1 (acetophenone) | 0.0 |

C3H4FNO (±0.7 kJ/mol):

| isomer | relative enthalpy (kJ/mol) |
| --- | --- |
| O=C[C@H]1N[C@H]1F | 9.2 |
| O=C[C@H]1N[C@@H]1F | 0.0 |

C8H8N6O2S (±1.1 kJ/mol):

| isomer | relative enthalpy (kJ/mol) |
| --- | --- |
| NS(=O)(=O)c1nnccc1/C=C\c1nnc[nH]1 | 1.9 |
| NS(=O)(=O)c1nnccc1/C=C/c1nnc[nH]1 | 0.0 |

C6H12N2O2 (±0.8 kJ/mol):

| isomer | relative enthalpy (kJ/mol) |
| --- | --- |
| NC[C@H]1CC[C@@H](/C=N\O)O1 | 2.8 |
| NC[C@H]1CC[C@H](/C=N\O)O1 | 1.7 |
| NC[C@H]1CC[C@H](/C=N/O)O1 | 0.1 |
| NC[C@H]1CC[C@@H](/C=N/O)O1 | 0.0 |

C15H21N3O2S (±1.3 kJ/mol):

| isomer | relative enthalpy (kJ/mol) |
| --- | --- |
| CC(=O)[C@H]1CCC[C@](C)(/N=C\c2[nH]cc(/C=N/O)c2C)S1 | 33.9 |
| CC(=O)[C@H]1CCC[C@](C)(/N=C\c2[nH]cc(/C=N\O)c2C)S1 | 33.7 |
| CC(=O)[C@H]1CCC[C@@](C)(/N=C/c2[nH]cc(/C=N\O)c2C)S1 | 9.3 |
| CC(=O)[C@H]1CCC[C@](C)(/N=C/c2[nH]cc(/C=N/O)c2C)S1 | 0.0 |

C8H11N6OP (±3 kJ/mol):

| isomer | relative enthalpy (kJ/mol) |
| --- | --- |
| CP(C)O[C@H](c1cnccn1)n1cnnn1 | 146.9 |
| CP(C)[C@H](N)C(=O)Nc1ncnc(C#N)n1 | 0.0 |

C8H15NO2 (±0.9 kJ/mol):

| isomer | relative enthalpy (kJ/mol) |
| --- | --- |
| CO[C@H]1CCCC[C@@H]1C(N)=O | 0.3 |
| CO[C@H]1CCCC[C@H]1C(N)=O | 0.0 |